Calculated tautomers (isolated molecules, 298.15 K, ±0.8 kcal/mol)

| tautomer A | tautomer B | ΔH (A to B) (kcal/mol) | ΔG (A to B) (kcal/mol) |
| --- | --- | --- | --- |
| O=C(O)c1cccc(C(O)=Cc2ccccc2)c1 | O=C(O)c1cccc(C(=O)Cc2ccccc2)c1 | -7.5 | -7.5 |